Bond dissociation enthalpy by substituent, calculated (isolated molecules, 298.15 K, ±2 kJ/mol)

| substituent | molecule | product | bond dissociation enthalpy (kJ/mol) |
| --- | --- | --- | --- |
| amino | CN(Cc1ccc(N)cc1)C(=O)CN | C[N]C(=O)CN + [CH2]c1ccc(N)cc1 | 323.3 |
| H | CC(=O)N(C)Cc1ccc(N)cc1 | C[N]C(C)=O + [CH2]c1ccc(N)cc1 | 323.3 |
| ethyl | CCCC(=O)N(C)Cc1ccc(N)cc1 | CCCC(=O)[N]C + [CH2]c1ccc(N)cc1 | 323.3 |
| mercapto | CN(Cc1ccc(N)cc1)C(=O)CS | C[N]C(=O)CS + [CH2]c1ccc(N)cc1 | 323.9 |
| chloro | CN(Cc1ccc(N)cc1)C(=O)CCl | C[N]C(=O)CCl + [CH2]c1ccc(N)cc1 | 325.6 |
| vinyl | C=CCC(=O)N(C)Cc1ccc(N)cc1 | C=CCC(=O)[N]C + [CH2]c1ccc(N)cc1 | 328.3 |
| nitro | CN(Cc1ccc(N)cc1)C(=O)C[N+](=O)[O-] | C[N]C(=O)C[N+](=O)[O-] + [CH2]c1ccc(N)cc1 | 331.4 |

| substituent | molecule | product | bond dissociation enthalpy (kJ/mol) |
| --- | --- | --- | --- |
| dimethylamino | COC(=O)c1cncc(N(C)C)c1 | COC(=O)c1cn[c]c(N(C)C)c1 + [H] | 437.3 |
| carbamoyl | COC(=O)c1cncc(C(N)=O)c1 | COC(=O)c1cn[c]c(C(N)=O)c1 + [H] | 439.4 |
| tert-butyl | COC(=O)c1cncc(C(C)(C)C)c1 | COC(=O)c1cn[c]c(C(C)(C)C)c1 + [H] | 441.9 |
| acetamido | COC(=O)c1cncc(NC(C)=O)c1 | COC(=O)c1cn[c]c(NC(C)=O)c1 + [H] | 443.6 |
| hydroxy | COC(=O)c1cncc(O)c1 | COC(=O)c1cn[c]c(O)c1 + [H] | 445.3 |
| methoxy | COC(=O)c1cncc(OC)c1 | COC(=O)c1cn[c]c(OC)c1 + [H] | 445.4 |
| acetyl | COC(=O)c1cncc(C(C)=O)c1 | COC(=O)c1cn[c]c(C(C)=O)c1 + [H] | 445.5 |
| cyclopropyl | COC(=O)c1cncc(C2CC2)c1 | COC(=O)c1cn[c]c(C2CC2)c1 + [H] | 445.6 |
| amino | COC(=O)c1cncc(N)c1 | COC(=O)c1cn[c]c(N)c1 + [H] | 445.7 |
| vinyl | C=Cc1cncc(C(=O)OC)c1 | C=Cc1[c]ncc(C(=O)OC)c1 + [H] | 445.9 |
| isopropyl | COC(=O)c1cncc(C(C)C)c1 | COC(=O)c1cn[c]c(C(C)C)c1 + [H] | 446.2 |
| phenyl | COC(=O)c1cncc(-c2ccccc2)c1 | COC(=O)c1cn[c]c(-c2ccccc2)c1 + [H] | 446.7 |
| methylthio | COC(=O)c1cncc(SC)c1 | COC(=O)c1cn[c]c(SC)c1 + [H] | 447.2 |
| aminomethyl | COC(=O)c1cncc(CN)c1 | COC(=O)c1cn[c]c(CN)c1 + [H] | 447.4 |
| methyl | COC(=O)c1cncc(C)c1 | COC(=O)c1cn[c]c(C)c1 + [H] | 447.7 |
| ethyl | CCc1cncc(C(=O)OC)c1 | CCc1[c]ncc(C(=O)OC)c1 + [H] | 447.8 |
| hydroxymethyl | COC(=O)c1cncc(CO)c1 | COC(=O)c1cn[c]c(CO)c1 + [H] | 447.8 |
| mercapto | COC(=O)c1cncc(S)c1 | COC(=O)c1cn[c]c(S)c1 + [H] | 448.7 |
| benzyl | COC(=O)c1cncc(Cc2ccccc2)c1 | COC(=O)c1cn[c]c(Cc2ccccc2)c1 + [H] | 449.3 |
| H | COC(=O)c1cccnc1 (3-methoxycarbonylpyridine) | COC(=O)c1cc[c]nc1 + [H] | 450.1 |
| formyl | COC(=O)c1cncc(C=O)c1 | COC(=O)c1cn[c]c(C=O)c1 + [H] | 450.3 |
| acetoxy | COC(=O)c1cncc(OC(C)=O)c1 | COC(=O)c1cn[c]c(OC(C)=O)c1 + [H] | 452.1 |
| trifluoromethyl | COC(=O)c1cncc(C(F)(F)F)c1 | COC(=O)c1cn[c]c(C(F)(F)F)c1 + [H] | 453.1 |
| fluoro | COC(=O)c1cncc(F)c1 | COC(=O)c1cn[c]c(F)c1 + [H] | 453.6 |
| methoxycarbonyl | COC(=O)c1cncc(C(=O)OC)c1 | COC(=O)c1[c]ncc(C(=O)OC)c1 + [H] | 453.8 |
| ethynyl | C#Cc1cncc(C(=O)OC)c1 | C#Cc1[c]ncc(C(=O)OC)c1 + [H] | 453.8 |
| carboxy | COC(=O)c1cncc(C(=O)O)c1 | COC(=O)c1cn[c]c(C(=O)O)c1 + [H] | 454.3 |
| methylsulfonyl | COC(=O)c1cncc(S(C)(=O)=O)c1 | COC(=O)c1cn[c]c(S(C)(=O)=O)c1 + [H] | 454.5 |
| bromo | COC(=O)c1cncc(Br)c1 | COC(=O)c1cn[c]c(Br)c1 + [H] | 455.0 |
| chloro | COC(=O)c1cncc(Cl)c1 | COC(=O)c1cn[c]c(Cl)c1 + [H] | 455.2 |
| cyano | COC(=O)c1cncc(C#N)c1 | COC(=O)c1cn[c]c(C#N)c1 + [H] | 455.7 |
| nitro | COC(=O)c1cncc([N+](=O)[O-])c1 | COC(=O)c1cn[c]c([N+](=O)[O-])c1 + [H] | 458.5 |

| substituent | molecule | product | bond dissociation enthalpy (kJ/mol) |
| --- | --- | --- | --- |
| hydroxymethyl | O=C(O)CCC(=O)C(=O)CCO | O=[C]CCC(=O)O + O=[C]CCO | 311.2 |
| propargyl | C#CCCC(=O)C(=O)CCC(=O)O | C#CCC[C]=O + O=[C]CCC(=O)O | 312.2 |
| H | CC(=O)C(=O)CCC(=O)O | C[C]=O + O=[C]CCC(=O)O | 313.1 |
| methyl | CCC(=O)C(=O)CCC(=O)O | CC[C]=O + O=[C]CCC(=O)O | 314.1 |
| acetamido | CC(=O)NCC(=O)C(=O)CCC(=O)O | CC(=O)NC[C]=O + O=[C]CCC(=O)O | 320.8 |
| methylsulfonyl | CS(=O)(=O)CC(=O)C(=O)CCC(=O)O | CS(=O)(=O)C[C]=O + O=[C]CCC(=O)O | 321.3 |